# Conformers (computed, gas phase, atoms numbered as in the SMILES, hydrogens last, machine-learned potential, ±0.004 eV)

## CC(=O)C1=CCC[C@H]1Br

conformer	shape	energy above the lowest (eV)
1	C1-C2-C4-C5 -4°	0.000
2	C1-C2-C4-C5 178°	0.041

## OB(O)[C@H]1CCC[C@H]1/N=N\c1nnno1

conformer	shape	energy above the lowest (eV)
1	H16-O1-B2-O3 -180°; O1-B2-O3-H17 -2°; O1-B2-C4-C5 -140°; C7-C8-N9-N10 -102°; N9-N10-C11-N12 75°; hydrogen bond O1-H···N9 1.98 Å	0.000
2	H16-O1-B2-O3 -2°; O1-B2-O3-H17 1°; O1-B2-C4-C5 -165°; C7-C8-N9-N10 -102°; N9-N10-C11-N12 70°	0.153
3	H16-O1-B2-O3 -3°; O1-B2-O3-H17 -179°; O1-B2-C4-C5 139°; C7-C8-N9-N10 -105°; N9-N10-C11-N12 73°	0.194
4	H16-O1-B2-O3 3°; O1-B2-O3-H17 -4°; O1-B2-C4-C5 -43°; C7-C8-N9-N10 -109°; N9-N10-C11-N12 -103°	0.248

## OB(O)[C@H]1CCC[C@@H]1/N=N/c1nnno1

conformer	shape	energy above the lowest (eV)
1	H16-O1-B2-O3 179°; O1-B2-O3-H17 179°; O1-B2-C4-C5 21°; C7-C8-N9-N10 156°; N9-N10-C11-N12 -175°; hydrogen bond O3-H···N10 2.18 Å	0.000
2	H16-O1-B2-O3 179°; O1-B2-O3-H17 -179°; O1-B2-C4-C5 172°; C7-C8-N9-N10 127°; N9-N10-C11-N12 -49°	0.069
3	H16-O1-B2-O3 2°; O1-B2-O3-H17 -2°; O1-B2-C4-C5 -32°; C7-C8-N9-N10 139°; N9-N10-C11-N12 -178°	0.077
4	H16-O1-B2-O3 2°; O1-B2-O3-H17 -1°; O1-B2-C4-C5 -38°; C7-C8-N9-N10 137°; N9-N10-C11-N12 46°	0.109
5	H16-O1-B2-O3 2°; O1-B2-O3-H17 0°; O1-B2-C4-C5 -69°; C7-C8-N9-N10 7°; N9-N10-C11-N12 179°	0.138

## OB(O)[C@H]1CCC[C@@H]1/N=N\c1nnno1

conformer	shape	energy above the lowest (eV)
1	H16-O1-B2-O3 1°; O1-B2-O3-H17 -1°; O1-B2-C4-C5 -119°; C7-C8-N9-N10 120°; N9-N10-C11-N12 -66°	0.000
2	H16-O1-B2-O3 179°; O1-B2-O3-H17 -180°; O1-B2-C4-C5 179°; C7-C8-N9-N10 100°; N9-N10-C11-N12 -67°	0.040
3	H16-O1-B2-O3 5°; O1-B2-O3-H17 -4°; O1-B2-C4-C5 -69°; C7-C8-N9-N10 172°; N9-N10-C11-N12 -14°	0.058
4	H16-O1-B2-O3 0°; O1-B2-O3-H17 0°; O1-B2-C4-C5 -101°; C7-C8-N9-N10 59°; N9-N10-C11-N12 65°	0.114

## COC(=O)c1n[nH]c2c1CCC[C@H]2C(=O)OC(F)(F)F

conformer	shape	energy above the lowest (eV)
1	C1-O2-C3-O4 0°; O2-C3-C5-N6 -3°; C12-C13-C14-O15 140°; C13-C14-O16-C17 -176°; C14-O16-C17-F18 -62°	0.000
2	C1-O2-C3-O4 0°; O2-C3-C5-N6 -3°; C12-C13-C14-O15 148°; C13-C14-O16-C17 -176°; C14-O16-C17-F18 -62°; hydrogen bond N7-H···O15 2.29 Å	0.001
3	C1-O2-C3-O4 0°; O2-C3-C5-N6 0°; C12-C13-C14-O15 1°; C13-C14-O16-C17 -178°; C14-O16-C17-F18 -63°	0.010
4	C1-O2-C3-O4 0°; O2-C3-C5-N6 -3°; C12-C13-C14-O15 1°; C13-C14-O16-C17 180°; C14-O16-C17-F18 60°	0.021
5	C1-O2-C3-O4 0°; O2-C3-C5-N6 2°; C12-C13-C14-O15 -175°; C13-C14-O16-C17 178°; C14-O16-C17-F18 -60°	0.064

## CC(=O)[C@H]1C(=O)NC(=O)[C@H]1CN

conformer	shape	energy above the lowest (eV)
1	C1-C2-C4-C5 -5°; C8-C10-C11-N12 57°; C10-C11-N12-H21 -86°	0.000
2	C1-C2-C4-C5 6°; C8-C10-C11-N12 65°; C10-C11-N12-H21 -84°	0.004
3	C1-C2-C4-C5 108°; C8-C10-C11-N12 172°; C10-C11-N12-H21 -169°	0.024
4	C1-C2-C4-C5 70°; C8-C10-C11-N12 62°; C10-C11-N12-H21 -144°; hydrogen bond N12-H···O3 2.23 Å	0.063
5	C1-C2-C4-C5 92°; C8-C10-C11-N12 -75°; C10-C11-N12-H21 -177°	0.076